Bond dissociation enthalpy by substituent, computed (gas phase, 298.15 K, ±2 kJ/mol)

{"substituent": "acetyl", "molecule": "CC(=O)CNC(=O)C(N)C#N", "product": "CC(=O)C[N]C(=O)C(N)C#N + [H]", "bond_dissociation_enthalpy_kj_per_mol": 467.4}
{"substituent": "fluoro", "molecule": "N#CC(N)C(=O)NCF", "product": "N#CC(N)C(=O)[N]CF + [H]", "bond_dissociation_enthalpy_kj_per_mol": 465.8}
{"substituent": "methoxy", "molecule": "COCNC(=O)C(N)C#N", "product": "COC[N]C(=O)C(N)C#N + [H]", "bond_dissociation_enthalpy_kj_per_mol": 467.0}
{"substituent": "amino", "molecule": "N#CC(N)C(=O)NCN", "product": "N#CC(N)C(=O)[N]CN + [H]", "bond_dissociation_enthalpy_kj_per_mol": 458.0}
{"substituent": "cyano", "molecule": "N#CCNC(=O)C(N)C#N", "product": "N#CC[N]C(=O)C(N)C#N + [H]", "bond_dissociation_enthalpy_kj_per_mol": 464.9}

{"substituent": "nitro", "molecule": "CC(C)(C[N+](=O)[O-])c1ccccc1", "product": "C[C](C)c1ccccc1 + [CH2][N+](=O)[O-]", "bond_dissociation_enthalpy_kj_per_mol": 318.6}
{"substituent": "ethyl", "molecule": "CCCC(C)(C)c1ccccc1", "product": "[CH2]CC + C[C](C)c1ccccc1", "bond_dissociation_enthalpy_kj_per_mol": 313.9}
{"substituent": "cyclopropyl", "molecule": "CC(C)(CC1CC1)c1ccccc1", "product": "C[C](C)c1ccccc1 + [CH2]C1CC1", "bond_dissociation_enthalpy_kj_per_mol": 304.4}
{"substituent": "amino", "molecule": "CC(C)(CN)c1ccccc1", "product": "C[C](C)c1ccccc1 + [CH2]N", "bond_dissociation_enthalpy_kj_per_mol": 289.3}
{"substituent": "methyl", "molecule": "CCC(C)(C)c1ccccc1", "product": "[CH2]C + C[C](C)c1ccccc1", "bond_dissociation_enthalpy_kj_per_mol": 312.3}

{"substituent": "carboxymethyl", "molecule": "N#CC(COc1ccccc1)CC(=O)O", "product": "N#C[C](COc1ccccc1)CC(=O)O + [H]", "bond_dissociation_enthalpy_kj_per_mol": 385.0}
{"substituent": "cyanomethyl", "molecule": "N#CCC(C#N)COc1ccccc1", "product": "N#CC[C](C#N)COc1ccccc1 + [H]", "bond_dissociation_enthalpy_kj_per_mol": 389.3}
{"substituent": "H", "molecule": "N#CCCOc1ccccc1", "product": "N#C[CH]COc1ccccc1 + [H]", "bond_dissociation_enthalpy_kj_per_mol": 395.3}
{"substituent": "carboxy", "molecule": "N#CC(COc1ccccc1)C(=O)O", "product": "N#C[C](COc1ccccc1)C(=O)O + [H]", "bond_dissociation_enthalpy_kj_per_mol": 369.1}
{"substituent": "vinyl", "molecule": "C=CC(C#N)COc1ccccc1", "product": "C=C[C](C#N)COc1ccccc1 + [H]", "bond_dissociation_enthalpy_kj_per_mol": 338.3}